Vibrations (computed, gas phase, harmonic):

NC[C@H]1C[C@H](Br)C[C@@H]2OCC[C@@H]12, C9H16BrNO:

Frequencies (harmonic, cm-1): 60, 79, 96, 136, 153, 170, 213, 234, 244, 300, 343, 392, 406, 447, 536, 559, 664, 675, 764, 810, 839, 849, 884, 892, 909, 948, 985, 1010, 1017, 1044, 1064, 1090, 1105, 1109, 1131, 1142, 1174, 1188, 1192, 1221, 1233, 1253, 1268, 1295, 1307, 1311, 1318, 1348, 1361, 1370, 1380, 1383, 1395, 1416, 1424, 1440, 1487, 1503, 1504, 1522, 1536, 1660, 2952, 2999, 3004, 3012, 3046, 3047, 3054, 3063, 3074, 3088, 3094, 3115, 3120, 3126, 3500, 3588
Zero-point energy: 6.736 eV
Entropy at 298.15 K (vibrations below 60 cm^-1 counted as 60): 459.2 J/(mol K)
Rotational constants (GHz): 0.971, 0.414, 0.309

C[C@]1(Oc2cnsc2)CN[C@H](N)[C@H]1CC(F)(F)F, C10H14F3N3OS:

Frequencies (harmonic, cm-1): 26, 31, 46, 70, 78, 93, 129, 159, 177, 221, 261, 264, 277, 308, 321, 344, 375, 394, 442, 484, 488, 514, 536, 542, 574, 608, 630, 658, 669, 712, 742, 785, 803, 814, 840, 853, 859, 885, 891, 901, 934, 941, 952, 986, 1006, 1044, 1074, 1107, 1128, 1138, 1150, 1171, 1191, 1216, 1225, 1239, 1252, 1280, 1281, 1290, 1325, 1344, 1360, 1385, 1388, 1400, 1409, 1416, 1434, 1477, 1478, 1493, 1497, 1507, 1567, 1646, 3020, 3039, 3066, 3069, 3079, 3118, 3125, 3129, 3134, 3207, 3246, 3499, 3521, 3591
Zero-point energy: 6.781 eV
Entropy at 298.15 K (vibrations below 60 cm^-1 counted as 60): 551.8 J/(mol K)
Rotational constants (GHz): 0.736, 0.198, 0.176

C[C@]1(Oc2cnsc2)CN[C@@H](N)[C@H]1CC(F)(F)F, C10H14F3N3OS:

Frequencies (harmonic, cm-1): 29, 38, 53, 60, 71, 101, 133, 153, 169, 228, 237, 260, 285, 301, 323, 352, 378, 419, 441, 459, 470, 508, 520, 538, 571, 595, 615, 648, 659, 680, 721, 785, 798, 810, 824, 836, 859, 881, 886, 912, 924, 949, 974, 998, 1007, 1008, 1085, 1113, 1120, 1146, 1168, 1170, 1196, 1200, 1220, 1230, 1235, 1283, 1291, 1305, 1314, 1347, 1361, 1385, 1389, 1403, 1416, 1437, 1443, 1456, 1470, 1494, 1508, 1528, 1569, 1657, 3003, 3043, 3050, 3078, 3081, 3087, 3122, 3129, 3157, 3199, 3251, 3501, 3574, 3591
Zero-point energy: 6.774 eV
Entropy at 298.15 K (vibrations below 60 cm^-1 counted as 60): 554.3 J/(mol K)
Rotational constants (GHz): 0.824, 0.194, 0.182

C[C@@H]1CC[C@@H]([N+](=O)[O-])CC1, C7H13NO2:

Frequencies (harmonic, cm-1): 21, 82, 187, 218, 219, 242, 295, 310, 349, 427, 464, 530, 538, 730, 759, 794, 804, 873, 910, 940, 946, 983, 1004, 1035, 1047, 1083, 1117, 1132, 1187, 1206, 1254, 1274, 1289, 1325, 1337, 1343, 1345, 1387, 1388, 1392, 1409, 1416, 1420, 1487, 1497, 1499, 1506, 1507, 1512, 1608, 3002, 3014, 3021, 3029, 3049, 3050, 3076, 3079, 3094, 3101, 3102, 3111, 3117
Zero-point energy: 5.485 eV
Entropy at 298.15 K (vibrations below 60 cm^-1 counted as 60): 401.5 J/(mol K)
Rotational constants (GHz): 3.263, 0.734, 0.685

O=C(Oc1nncs1)c1ccnc2ccc3c(c12)CCC3, C15H11N3O2S:

Frequencies (harmonic, cm-1): 24, 35, 44, 72, 109, 130, 160, 164, 193, 218, 257, 286, 314, 328, 355, 370, 445, 465, 499, 512, 538, 558, 570, 590, 622, 623, 656, 660, 710, 742, 750, 766, 782, 804, 825, 844, 865, 876, 880, 908, 911, 939, 955, 975, 980, 988, 1034, 1060, 1063, 1073, 1108, 1160, 1162, 1187, 1212, 1238, 1250, 1256, 1263, 1273, 1293, 1320, 1330, 1340, 1350, 1383, 1411, 1441, 1459, 1485, 1491, 1497, 1504, 1511, 1552, 1611, 1628, 1648, 1799, 3030, 3038, 3056, 3084, 3096, 3120, 3172, 3185, 3206, 3213, 3239
Zero-point energy: 6.455 eV
Entropy at 298.15 K (vibrations below 60 cm^-1 counted as 60): 538.4 J/(mol K)
Rotational constants (GHz): 0.505, 0.212, 0.162

C[Si](C)(C)CC(=O)SCC=O, C7H14O2SSi:

Frequencies (harmonic, cm-1): 26, 53, 62, 82, 101, 132, 148, 159, 171, 175, 186, 212, 215, 226, 255, 263, 365, 480, 543, 623, 651, 663, 680, 686, 696, 707, 712, 730, 777, 787, 835, 874, 876, 889, 936, 1000, 1046, 1134, 1202, 1213, 1290, 1291, 1294, 1300, 1407, 1413, 1448, 1454, 1459, 1461, 1468, 1471, 1477, 1735, 1789, 2937, 3026, 3027, 3029, 3047, 3058, 3107, 3111, 3112, 3112, 3113, 3114, 3121, 3122
Zero-point energy: 5.354 eV
Entropy at 298.15 K (vibrations below 60 cm^-1 counted as 60): 523.1 J/(mol K)
Rotational constants (GHz): 1.369, 0.529, 0.498